**Calculated reaction thermochemistry (gas phase, 298.15 K, ±3 kJ/mol)**

reaction,type,reaction enthalpy (kJ/mol),ΔG (kJ/mol)
FC(F)(F)c1cc(CCBr)on1 → C=Cc1cc(C(F)(F)F)no1 + hydrogen bromide (Br),reverse of the addition of hydrogen bromide to the C=C bond,62,16